# Conformers of CP(C)[C@H]1CCC[C@H]([C@H](C#N)Nc2nnns2)NC[C@H]1B(O)O (computed, isolated molecules, atoms numbered as in the SMILES, hydrogens last, ±0.004 eV)

conformer	shape	relative energy (eV)
1	C1-P2-C4-C5 165°; C7-C8-C9-C10 -56°; C8-C9-N12-C13 -169°; C9-N12-C13-N14 14°; C19-C20-B21-O22 172°; hydrogen bond N18-H···O23 2.30 Å	0.000
2	C1-P2-C4-C5 -34°; C7-C8-C9-C10 -60°; C8-C9-N12-C13 -84°; C9-N12-C13-N14 -17°; C19-C20-B21-O22 36°; hydrogen bond N18-H···O22 2.15 Å	0.188
3	C1-P2-C4-C5 161°; C7-C8-C9-C10 -65°; C8-C9-N12-C13 -175°; C9-N12-C13-N14 152°; C19-C20-B21-O22 -165°; hydrogen bond O23-H···N18 1.90 Å	0.412
4	C1-P2-C4-C5 69°; C7-C8-C9-C10 67°; C8-C9-N12-C13 -79°; C9-N12-C13-N14 150°; C19-C20-B21-O22 -36°	0.485
5	C1-P2-C4-C5 -41°; C7-C8-C9-C10 -58°; C8-C9-N12-C13 -83°; C9-N12-C13-N14 11°; C19-C20-B21-O22 113°	0.531